Geometry of COc1ccnc(N)c1, C6H8N2O, calculated (isolated molecules, Å, at the energy minimum)

Rotational constants (GHz): 3.027, 1.309, 0.920

17
C6H8N2O
C 2.434 -0.452 -1.140
O 1.221 -1.179 -1.206
C 0.176 -0.694 -0.501
C -1.013 -1.430 -0.569
C -2.097 -0.962 0.139
N -2.098 0.153 0.886
C -0.959 0.834 0.941
N -0.953 1.946 1.762
C 0.214 0.457 0.265
H 2.307 0.559 -1.530
H 3.140 -0.994 -1.759
H 2.807 -0.404 -0.116
H -1.061 -2.331 -1.159
H -3.033 -1.504 0.111
H -0.313 2.679 1.513
H -1.877 2.268 1.994
H 1.106 1.054 0.368